A distorted molecule: computed positions (Å) and forces (kJ/mol/Å, ±0.9); atoms in the order of the SMILES, hydrogens last

## C[Si](C)(C)[C@H]1O[C@@H]1C(F)F

Energy above the relaxed shape: 14.4 kJ/mol

{"atoms": ["C", "Si", "C", "C", "C", "O", "C", "C", "F", "F", "H", "H", "H", "H", "H", "H", "H", "H", "H", "H", "H", "H"],
 "positions": [[2.201, 0.318, -0.846], [0.622, 0.825, 0.005], [-0.541, 1.683, -1.17], [0.976, 1.898, 1.486], [-0.225, -0.732, 0.633], [-1.586, -0.545, 1.128], [-1.39, -1.32, -0.039], [-1.667, -2.777, 0.144], [-1.003, -3.489, -0.805], [-2.988, -3.028, -0.027], [2.856, -0.237, -0.172], [1.999, -0.313, -1.712], [2.75, 1.194, -1.192], [-0.148, 2.662, -1.445], [-0.68, 1.114, -2.09], [-1.518, 1.832, -0.708], [1.453, 2.833, 1.188], [1.64, 1.395, 2.19], [0.052, 2.142, 2.011], [0.34, -1.425, 1.256], [-1.773, -0.897, -0.961], [-1.395, -3.104, 1.051]],
 "forces": [[-0.3, 1.1, 0.4], [0.4, -0.5, 0.1], [0.4, -1.6, 0.8], [-0.9, 0.4, 0.4], [0.2, -1.5, -0.4], [-0.2, -0.5, 1.5], [-1.5, 1.6, -6.4], [-89.0, 122.5, -308.4], [4.5, -3.7, -8.3], [-11.9, -0.1, -3.4], [0.0, 0.3, 0.4], [-0.3, -1.2, -1.0], [0.3, 0.0, -0.3], [0.0, 1.7, -0.3], [-0.4, -0.3, 0.1], [0.1, -0.1, -0.1], [0.2, 0.2, 0.0], [-0.1, 0.1, -0.2], [0.6, 0.0, 0.1], [-0.3, 0.6, 0.3], [0.5, 1.0, -0.9], [97.7, -120.3, 325.6]]}